## Geometry, calculated (isolated molecules, Å, at the energy minimum)

44
C17H24N2O
H -1.87 -1.53 -1.47
C 1.74 0.05 -0.05
C -3.38 2.16 4.53
C -3.12 2.85 3.35
H 2.34 -3.72 -2.16
H 0.09 -1.34 0.13
H -1.97 -0.44 -2.85
C 0.26 -0.31 -0.20
H 2.31 0.20 -2.92
N -0.50 0.61 0.64
H -1.13 -0.94 1.85
C -1.94 0.93 2.57
H 3.63 -2.37 0.07
H 0.50 -2.14 -2.20
C 3.09 -2.95 -1.98
H 4.05 -3.46 -1.99
H -3.10 0.29 5.55
C 2.15 -0.76 -2.45
H 0.33 -1.04 -3.56
C -1.15 0.13 1.62
C 2.82 -2.23 -0.64
H 1.84 1.11 -0.26
H 1.92 -2.63 -0.17
N -2.21 0.25 3.70
C 3.02 -1.86 -3.07
C -2.13 2.99 1.05
H 3.63 -0.28 -0.99
H 4.01 -1.46 -3.26
H -2.71 3.91 1.06
H 2.05 -0.10 0.98
H -2.30 0.16 -1.23
H 2.62 -2.23 -4.01
H -0.03 0.86 -1.96
C -1.67 -0.51 -1.81
O -0.78 3.36 0.88
H -3.94 2.62 5.33
H -2.47 2.38 0.20
C -2.39 2.24 2.33
C 2.64 -0.75 -0.99
C -2.91 0.86 4.65
H -3.48 3.86 3.21
C -0.19 -0.18 -1.65
C 0.66 -1.10 -2.52
H -0.33 2.52 0.69
SMILES: C[C@@H]1C[C@@H]2CCC[C@@H]2C[C@H]1/N=C/c1ncccc1CO

44
C17H24N2O
H 1.35 1.93 5.87
H -3.17 1.60 1.10
H 3.17 -2.39 0.81
H -1.72 2.00 -0.90
N 2.39 -0.50 0.92
C -0.41 -0.68 -2.33
C -2.42 -0.02 -0.98
H -2.64 -2.32 -2.49
H -1.26 -2.87 -4.30
H 0.35 1.34 -2.33
C 0.42 0.43 -1.71
H -2.35 -0.93 -0.37
H 1.47 0.16 -1.63
H -0.32 -1.57 -1.69
C 1.99 0.49 1.73
H 0.03 -0.17 -4.36
H -1.96 0.48 1.73
C 2.04 0.41 3.13
C -1.61 1.09 -0.31
N 0.62 1.90 0.20
H -3.47 0.26 -1.00
C 1.52 1.75 1.09
C 2.85 -1.62 1.49
H 0.03 -0.14 0.32
H 2.55 -0.86 4.77
H 0.51 1.77 3.72
C -2.49 -1.47 -3.16
C 2.93 -1.80 2.86
H 2.00 2.66 1.44
C -0.11 0.75 -0.31
H 0.76 -1.69 -3.88
C 2.51 -0.77 3.70
H 3.31 -2.72 3.27
C -0.13 -1.07 -3.77
O 1.68 1.20 5.34
H -1.73 -1.46 -5.21
H 2.14 2.45 3.75
H -1.57 2.19 1.56
H -3.46 -1.23 -3.59
C 1.55 1.55 3.97
C -1.42 -1.80 -4.23
C -2.10 1.36 1.10
H -1.98 0.61 -2.97
C -1.89 -0.31 -2.37
SMILES: C[C@@H]1C[C@@H]2CCC[C@H]2C[C@H]1/N=C\c1ncccc1CO